**Computed reaction thermochemistry (gas phase, 298.15 K, from a machine-learned potential, ±0.4 kcal/mol)**

reaction,ΔH (kcal/mol),Gibbs energy of reaction (kcal/mol)
N=C(N)CCO + hydrogen ([H][H]) → NC(N)CCO,-11.7,-2.8